Bond strengths (computed, gas phase, 298.15 K, from a machine-learned potential, ±0.5 kcal/mol)

C#CC(N)C(=O)NCCN

bond	radicals formed	bond dissociation enthalpy (kcal/mol)
C-H	[C]#CC(N)C(=O)NCCN + hydrogen atom ([H])	133.0
N-H	C#CC(N)C(=O)[N]CCN + hydrogen atom ([H])	108.1
C-C	[C]#C + N[CH]C(=O)NCCN	104.8
N-H	C#CC([NH])C(=O)NCCN + hydrogen atom ([H])	101.3
N-H	C#CC(N)C(=O)NCC[NH] + hydrogen atom ([H])	99.5
C-N	C#CC(N)C([NH])=O + [CH2]CN	99.1
C-N	C#CC(N)[C]=O + [NH]CCN	98.9
C-H	C#CC(N)C(=O)N[CH]CN + hydrogen atom ([H])	92.2
C-H	C#CC(N)C(=O)NC[CH]N + hydrogen atom ([H])	90.9
C-N	C#CC(N)C(=O)NC[CH2] + amino radical ([NH2])	87.1
C-C	C#CC(N)C(=O)N[CH2] + [CH2]N	77.0
C-H	C#C[C](N)C(=O)NCCN + hydrogen atom ([H])	71.0
C-N	C#C[CH]C(=O)NCCN + amino radical ([NH2])	70.1
C-C	C#C[CH]N + NCCN[C]=O	68.4

OCc1ccc2c(C3CC3)c[nH]c2c1

bond	radicals formed	bond dissociation enthalpy (kcal/mol)
C-C	OCc1ccc2[c]c[nH]c2c1 + [CH]1CC1	119.3
C-H	OCc1ccc2c(C3CC3)[c][nH]c2c1 + hydrogen atom ([H])	119.0
C-H	OCc1[c]c2[nH]cc(C3CC3)c2cc1 + hydrogen atom ([H])	114.0
C-H	OCc1[c]cc2c(C3CC3)c[nH]c2c1 + hydrogen atom ([H])	113.0
C-H	OCc1c[c]c2c(C3CC3)c[nH]c2c1 + hydrogen atom ([H])	112.7
C-H	OCc1ccc2c(C3[CH]C3)c[nH]c2c1 + hydrogen atom ([H])	108.5
O-H	[O]Cc1ccc2c(C3CC3)c[nH]c2c1 + hydrogen atom ([H])	104.4
C-C	[CH2]O + [c]1ccc2c(C3CC3)c[nH]c2c1	99.4
C-H	OCc1ccc2c([C]3CC3)c[nH]c2c1 + hydrogen atom ([H])	97.1
N-H	OCc1ccc2c(c1)[N]C=C2C1CC1 + hydrogen atom ([H])	87.9
C-H	O[CH]c1ccc2c(C3CC3)c[nH]c2c1 + hydrogen atom ([H])	82.8
C-O	hydroxyl radical ([OH]) + [CH2]c1ccc2c(C3CC3)c[nH]c2c1	80.7

O=C(S)COC(F)(F)F

bond	radicals formed	bond dissociation enthalpy (kcal/mol)
C-F	O=C(S)CO[C](F)F + fluorine atom ([F])	128.0
C-O	[O]CC(=O)S + F[C](F)F	102.2
C-H	O=C(S)[CH]OC(F)(F)F + hydrogen atom ([H])	92.0
C-O	[CH2]C(=O)S + [O]C(F)(F)F	89.6
S-H	O=C([S])COC(F)(F)F + hydrogen atom ([H])	89.0
C-C	O=[C]S + [CH2]OC(F)(F)F	77.9
C-S	O=[C]COC(F)(F)F + sulfanyl radical ([SH])	75.1

CN(C)c1ccc(CC#N)o1

bond	radicals formed	bond dissociation enthalpy (kcal/mol)
C-H	CN(C)c1[c]cc(CC#N)o1 + hydrogen atom ([H])	120.6
C-H	CN(C)c1c[c]c(CC#N)o1 + hydrogen atom ([H])	119.9
C-N	C[N]C + N#CCc1cc[c]o1	105.0
C-C	CN(C)c1cc[c]o1 + [CH2]C#N	104.0
C-C	[CH2]c1ccc(N(C)C)o1 + [C]#N	101.5
C-H	[CH2]N(C)c1ccc(CC#N)o1 + hydrogen atom ([H])	92.1
C-H	CN(C)c1ccc([CH]C#N)o1 + hydrogen atom ([H])	75.7
C-N	methyl radical ([CH3]) + C[N]c1ccc(CC#N)o1	61.3